# Calculated tautomers (gas phase, 298.15 K, machine-learned potential, ±0.5 kcal/mol)

tautomer A             tautomer B             ΔH (A to B) (kcal/mol)  ΔG (A to B) (kcal/mol)
COC(=O)C1(C(=N)O)CC1S  COC(=O)C1(C(N)=O)CC1S  -14.0                   -14.3